## Calculated tautomeric equilibria (isolated molecules, 298.15 K, ±1.4 to 4 kJ/mol)

tautomer A,tautomer B,ΔH (A to B) (kJ/mol),ΔG (A to B) (kJ/mol),B at equilibrium (%)
CCc1nnc(C)[nH]1,C=C1N=C(CC)NN1,120,122,<1
CCc1nnc(C)[nH]1,C=C1NN=C(CC)N1,93,94,<1
CCc1nnc(C)[nH]1,CCc1n[nH]c(C)n1,-24,-25,>99
CCc1nnc(N=Cc2c(Br)cc3c(c2C(C)=O)OCC3F)s1,C=C(O)c1c(C=Nc2nnc(CC)s2)c(Br)cc2c1OCC2F,49,52,<1
CCc1nnc[nH]1,CCc1nc[nH]n1,-24,-24,>99
CCc1nnc[nH]1,CC=C1N=CNN1,118,118,<1
CCc1nnc[nH]1,CCc1ncn[nH]1,-25,-25,>99